Geometry, computed (isolated molecules, Å, at the energy minimum)

C=NOC(=O)CS, C3H5NO2S:

12
C3H5NO2S
N 0.9821 0.5006 -0.7263
C -1.0646 -0.5229 -0.2730
H 2.5451 1.6090 -1.2785
H 0.9181 1.9949 -2.1520
C 1.4937 1.4232 -1.4341
C -0.3396 -1.1731 0.8730
O -0.3844 0.3710 -1.0553
H 0.6751 -1.4460 0.6069
O -2.2184 -0.7119 -0.5278
S -0.1948 -0.0194 2.2664
H -1.5046 0.0235 2.5354
H -0.9077 -2.0490 1.1653

Rotational constants (GHz): 2.844, 1.739, 1.183

C=NOC(=O)C[S@@](C)=O, C4H7NO3S:

16
C4H7NO3S
H 3.1351 1.0519 1.2383
C -1.5458 -1.0294 -1.8297
C -0.8446 -0.9252 0.8036
S -0.4678 -1.9042 -0.6947
O 0.8265 0.6568 1.1515
O -1.0668 1.3581 0.1018
H -1.2581 0.0177 -1.8778
H 3.0569 2.9318 1.0973
H -2.5779 -1.1335 -1.4997
H -0.3011 -1.4146 1.6072
N 1.3018 1.9929 1.0398
H -1.4097 -1.5135 -2.7935
H -1.9181 -0.9794 0.9703
O 0.9213 -1.5858 -1.0872
C -0.4202 0.5067 0.6391
C 2.5685 1.9697 1.1336

Rotational constants (GHz): 2.632, 0.867, 0.765